Effects of one substituent, calculated (gas phase, 298.15 K, from a machine-learned potential, ±2 kJ/mol)

**Bond dissociation enthalpy**

| substituent | molecule | product | bond dissociation enthalpy (kJ/mol) |
| --- | --- | --- | --- |
| methoxy | COCNS(=O)(=O)CC#N | COC[NH] + N#CC[S](=O)=O | 335 |
| aminomethyl | N#CCS(=O)(=O)NCCN | N#CC[S](=O)=O + [NH]CCN | 333 |
| tert-butyl | CC(C)(C)CNS(=O)(=O)CC#N | CC(C)(C)C[NH] + N#CC[S](=O)=O | 327 |
| acetoxy | CC(=O)OCNS(=O)(=O)CC#N | CC(=O)OC[NH] + N#CC[S](=O)=O | 342 |
| H | CNS(=O)(=O)CC#N | C[NH] + N#CC[S](=O)=O | 326 |
| benzyl | N#CCS(=O)(=O)NCCc1ccccc1 | N#CC[S](=O)=O + [NH]CCc1ccccc1 | 339 |
| acetamido | CC(=O)NCNS(=O)(=O)CC#N | CC(=O)NC[NH] + N#CC[S](=O)=O | 342 |
| bromo | N#CCS(=O)(=O)NCBr | N#CC[S](=O)=O + [NH]CBr | 325 |
| isopropyl | CC(C)CNS(=O)(=O)CC#N | CC(C)C[NH] + N#CC[S](=O)=O | 327 |
| vinyl | C=CCNS(=O)(=O)CC#N | C=CC[NH] + N#CC[S](=O)=O | 330 |
| methyl | CCNS(=O)(=O)CC#N | CC[NH] + N#CC[S](=O)=O | 327 |
| hydroxy | N#CCS(=O)(=O)NCO | N#CC[S](=O)=O + [NH]CO | 332 |
| fluoro | N#CCS(=O)(=O)NCF | N#CC[S](=O)=O + [NH]CF | 326 |
| carbamoyl | N#CCS(=O)(=O)NCC(N)=O | N#CC[S](=O)=O + [NH]CC(N)=O | 326 |
| cyano | N#CCNS(=O)(=O)CC#N | N#CC[NH] + N#CC[S](=O)=O | 320 |
| ethyl | CCCNS(=O)(=O)CC#N | CCC[NH] + N#CC[S](=O)=O | 328 |
| methylsulfonyl | CS(=O)(=O)CNS(=O)(=O)CC#N | CS(=O)(=O)C[NH] + N#CC[S](=O)=O | 327 |
| amino | N#CCS(=O)(=O)NCN | N#CC[S](=O)=O + [NH]CN | 330 |
| ethynyl | C#CCNS(=O)(=O)CC#N | C#CC[NH] + N#CC[S](=O)=O | 328 |
| mercapto | N#CCS(=O)(=O)NCS | N#CC[S](=O)=O + [NH]CS | 324 |
| dimethylamino | CN(C)CNS(=O)(=O)CC#N | CN(C)C[NH] + N#CC[S](=O)=O | 337 |
| acetyl | CC(=O)CNS(=O)(=O)CC#N | CC(=O)C[NH] + N#CC[S](=O)=O | 330 |
| nitro | N#CCS(=O)(=O)NC[N+](=O)[O-] | N#CC[S](=O)=O + [NH]C[N+](=O)[O-] | 317 |
| cyclopropyl | N#CCS(=O)(=O)NCC1CC1 | N#CC[S](=O)=O + [NH]CC1CC1 | 330 |
| trifluoromethyl | N#CCS(=O)(=O)NCC(F)(F)F | N#CC[S](=O)=O + [NH]CC(F)(F)F | 323 |
| phenyl | N#CCS(=O)(=O)NCc1ccccc1 | N#CC[S](=O)=O + [NH]Cc1ccccc1 | 335 |
| methylthio | CSCNS(=O)(=O)CC#N | CSC[NH] + N#CC[S](=O)=O | 331 |
| carboxy | N#CCS(=O)(=O)NCC(=O)O | N#CC[S](=O)=O + [NH]CC(=O)O | 323 |
| hydroxymethyl | N#CCS(=O)(=O)NCCO | N#CC[S](=O)=O + [NH]CCO | 327 |
| chloro | N#CCS(=O)(=O)NCCl | N#CC[S](=O)=O + [NH]CCl | 325 |
| formyl | N#CCS(=O)(=O)NCC=O | N#CC[S](=O)=O + [NH]CC=O | 327 |
| methoxycarbonyl | COC(=O)CNS(=O)(=O)CC#N | COC(=O)C[NH] + N#CC[S](=O)=O | 331 |

**Proton affinity**

| substituent | molecule | product | proton affinity (kJ/mol) |
| --- | --- | --- | --- |
| methylthio | CSN1CCN(C(N)=O)CC1 | CS[NH+]1CCN(C(N)=O)CC1 | 921 |
| aminomethyl | NCN1CCN(C(N)=O)CC1 | NC[NH+]1CCN(C(N)=O)CC1 | 967 |
| tert-butyl | CC(C)(C)N1CCN(C(N)=O)CC1 | CC(C)(C)[NH+]1CCN(C(N)=O)CC1 | 981 |
| acetoxy | CC(=O)ON1CCN(C(N)=O)CC1 | CC(=O)O[NH+]1CCN(C(N)=O)CC1 | 927 |
| ethynyl | C#CN1CCN(C(N)=O)CC1 | C#C[NH+]1CCN(C(N)=O)CC1 | 885 |
| acetamido | CC(=O)NN1CCN(C(N)=O)CC1 | CC(=O)N[NH+]1CCN(C(N)=O)CC1 | 937 |
| vinyl | C=CN1CCN(C(N)=O)CC1 | C=C[NH+]1CCN(C(N)=O)CC1 | 926 |
| hydroxymethyl | NC(=O)N1CCN(CO)CC1 | NC(=O)N1CC[NH+](CO)CC1 | 939 |
| methoxy | CON1CCN(C(N)=O)CC1 | CO[NH+]1CCN(C(N)=O)CC1 | 922 |
| benzyl | NC(=O)N1CCN(Cc2ccccc2)CC1 | NC(=O)N1CC[NH+](Cc2ccccc2)CC1 | 967 |
| cyano | N#CN1CCN(C(N)=O)CC1 | N#C[NH+]1CCN(C(N)=O)CC1 | 825 |
| isopropyl | CC(C)N1CCN(C(N)=O)CC1 | CC(C)[NH+]1CCN(C(N)=O)CC1 | 970 |
| amino | NC(=O)N1CCN(N)CC1 | NC(=O)N1CC[NH+](N)CC1 | 931 |
| dimethylamino | CN(C)N1CCN(C(N)=O)CC1 | CN(C)[NH+]1CCN(C(N)=O)CC1 | 949 |
| H | NC(=O)N1CCNCC1 | NC(=O)N1CC[NH2+]CC1 | 939 |
| fluoro | NC(=O)N1CCN(F)CC1 | NC(=O)N1CC[NH+](F)CC1 | 873 |
| phenyl | NC(=O)N1CCN(c2ccccc2)CC1 | NC(=O)N1CC[NH+](c2ccccc2)CC1 | 950 |
| methyl | CN1CCN(C(N)=O)CC1 | C[NH+]1CCN(C(N)=O)CC1 | 953 |
| hydroxy | NC(=O)N1CCN(O)CC1 | NC(=O)N1CC[NH+](O)CC1 | 905 |
| trifluoromethyl | NC(=O)N1CCN(C(F)(F)F)CC1 | NC(=O)N1CC[NH+](C(F)(F)F)CC1 | 866 |
| cyclopropyl | NC(=O)N1CCN(C2CC2)CC1 | NC(=O)N1CC[NH+](C2CC2)CC1 | 954 |
| bromo | NC(=O)N1CCN(Br)CC1 | NC(=O)N1CC[NH+](Br)CC1 | 898 |
| chloro | NC(=O)N1CCN(Cl)CC1 | NC(=O)N1CC[NH+](Cl)CC1 | 887 |
| mercapto | NC(=O)N1CCN(S)CC1 | NC(=O)N1CC[NH+](S)CC1 | 899 |
| ethyl | CCN1CCN(C(N)=O)CC1 | CC[NH+]1CCN(C(N)=O)CC1 | 961 |
| nitro | NC(=O)N1CCN([N+](=O)[O-])CC1 | NC(=O)N1CC[NH+]([N+](=O)[O-])CC1 | 829 |

| substituent | molecule | product | proton affinity (kJ/mol) |
| --- | --- | --- | --- |
| 4-aminophenyl | CC(=O)NC(=O)C(=O)c1ccc(N)cc1 | CC(=O)NC(=[OH+])C(=O)c1ccc(N)cc1 | 894 |
| cyclobutyl | CC(=O)NC(=O)C(=O)C1CCC1 | CC(=O)NC(=[OH+])C(=O)C1CCC1 | 858 |
| H | CC(=O)NC(=O)C=O | CC(=O)NC(=[OH+])C=O | 825 |
| carboxy | CC(=O)NC(=O)C(=O)C(=O)O | CC(=O)NC(=[OH+])C(=O)C(=O)O | 819 |
| methoxymethyl | COCC(=O)C(=O)NC(C)=O | COCC(=O)C(=[OH+])NC(C)=O | 848 |
| isopropenyl | C=C(C)C(=O)C(=O)NC(C)=O | C=C(C)C(=O)C(=[OH+])NC(C)=O | 857 |